Computed reaction thermochemistry (gas phase, 298.15 K, from a machine-learned potential, ±0.8 kcal/mol)

{"reaction": "CC(=O)OC1COC(=O)C1OC(F)(F)F + C (methane) ⇌ CC (ethane) + O=COC1COC(=O)C1OC(F)(F)F", "reaction_enthalpy_kcal_per_mol": 10.9}